# Reaction energies, computed (isolated molecules, 298.15 K, ±0.04 eV)

reaction: type; reaction enthalpy (eV)
Cc1ccc2c(O)c[nH]c2c1 + O[N+](=O)[O-] ⇌ Cc1ccc2c(O)c[nH]c2c1[N+](=O)[O-] + O: nitration of the aromatic ring with nitric acid; -1.383
Cc1ccc2c(S)c[nH]c2c1 + ClCl ⇌ Cc1ccc2c(S)c[nH]c2c1Cl + Cl: chlorination of the aromatic ring; -1.345
Cc1ccc2c([N+](=O)[O-])c[nH]c2c1 + O[N+](=O)[O-] ⇌ Cc1cc([N+](=O)[O-])c2c([N+](=O)[O-])c[nH]c2c1 + O: nitration of the aromatic ring with nitric acid; -0.972
Cc1ccc2cc[nH]c2c1 + O[N+](=O)[O-] ⇌ Cc1ccc2cc[nH]c2c1[N+](=O)[O-] + O: nitration of the aromatic ring with nitric acid; -1.388
Clc1c[nH]c2cc(-c3ccccc3)ccc12 + O[N+](=O)[O-] ⇌ O=[N+]([O-])c1ccc(-c2ccc3c(Cl)c[nH]c3c2)cc1 + O: nitration of the aromatic ring with nitric acid; -1.342
Clc1c[nH]c2cc(Br)ccc12 + Cl ⇌ Clc1ccc2c(Cl)c[nH]c2c1 + Br: exchange of bromine for chlorine; 0.049
Clc1c[nH]c2cc(Cc3ccccc3)ccc12 + ClCl ⇌ Clc1cccc(Cc2ccc3c(Cl)c[nH]c3c2)c1 + Cl: chlorination of the aromatic ring; -1.273
Clc1ccc2c(C3CC3)c[nH]c2c1 + O[N+](=O)[O-] ⇌ O=[N+]([O-])c1cc(Cl)cc2[nH]cc(C3CC3)c12 + O: nitration of the aromatic ring with nitric acid; -1.187